Computed isomers (isolated molecules, 298.15 K, ±0.3 kcal/mol):

C12H19N

{"isomer": "CN(C)/C=C/C=C\\C=C/C1CCC1", "delta_h_relative_to_the_lowest_isomer_listed_kcal_per_mol": 2.3}
{"isomer": "CN(C)/C=C/C=C/C=C\\C1CCC1", "delta_h_relative_to_the_lowest_isomer_listed_kcal_per_mol": 1.1}
{"isomer": "CN(C)/C=C/C=C\\C=C\\C1CCC1", "delta_h_relative_to_the_lowest_isomer_listed_kcal_per_mol": 1.0}
{"isomer": "CN(C)/C=C/C=C/C=C/C1CCC1", "delta_h_relative_to_the_lowest_isomer_listed_kcal_per_mol": 0.0}

C15H19ClN2OS

{"isomer": "O=C(Nc1ccccc1)[C@]1(Cl)NCCC[C@H]2CCS[C@@H]21", "delta_h_relative_to_the_lowest_isomer_listed_kcal_per_mol": 0.0}
{"isomer": "O=C(Nc1ccccc1)[C@]1(Cl)NCCC[C@@H]2CCS[C@@H]21", "delta_h_relative_to_the_lowest_isomer_listed_kcal_per_mol": 4.6}
{"isomer": "O=C(Nc1ccccc1)[C@]1(Cl)NCCC[C@H]2CCS[C@H]21", "delta_h_relative_to_the_lowest_isomer_listed_kcal_per_mol": 5.7}
{"isomer": "O=C(Nc1ccccc1)[C@]1(Cl)NCCC[C@@H]2CCS[C@H]21", "delta_h_relative_to_the_lowest_isomer_listed_kcal_per_mol": 2.7}